**Calculated geometry (isolated molecules, Å, at the energy minimum)**

26
C8H15NO2
H -1.864 2.135 -1.063
H -1.133 0.162 -1.951
H -0.430 -0.525 0.230
C 1.699 -2.475 0.322
C -0.101 1.585 0.132
C -2.149 2.952 0.954
C -1.535 2.011 -0.040
C 1.624 -0.167 -0.171
C 2.022 -3.827 -0.241
H -2.854 3.686 0.596
C -2.564 1.505 0.933
H 0.142 -0.821 -2.150
N -0.136 0.088 -1.800
H 1.467 -3.987 -1.163
H -1.526 3.280 1.773
H 2.243 0.463 -0.806
O 1.315 -2.260 1.442
H 1.907 -0.056 0.874
H 0.557 2.278 -0.400
H -3.550 1.268 0.566
H 0.154 1.632 1.194
C 0.164 0.173 -0.372
H 3.082 -3.874 -0.482
H -2.214 0.874 1.737
O 1.906 -1.512 -0.598
H 1.773 -4.590 0.487

Structure: CC(=O)OC[C@H](N)CC1CC1

21
C6H11NO3
C 0.512 -2.677 -0.149
H 0.692 -1.874 1.779
O -0.389 2.579 0.373
H -3.092 2.057 -1.036
H 0.931 0.464 1.243
O -0.894 0.673 -0.711
C -1.208 1.820 -0.079
H 2.702 -1.063 -0.493
H 3.019 0.363 0.246
C 1.077 -0.245 0.427
C 0.346 -1.527 0.802
C 0.513 0.396 -0.838
H 1.042 1.324 -1.042
H -3.156 1.161 0.473
H -2.921 2.926 0.509
H -0.019 -3.601 0.143
C -2.694 2.011 -0.025
H -0.729 -1.350 0.902
H 0.597 -0.280 -1.684
N 2.507 -0.504 0.328
O 1.163 -2.653 -1.168

Structure: CC(=O)OC[C@H](N)CC=O

25
C7H13NO4
C -0.784 0.207 -1.697
O 1.853 1.133 -0.325
H 1.427 3.606 0.285
C 1.134 1.525 0.558
H 1.310 -0.879 0.396
H -1.761 0.165 0.514
C 0.025 0.013 -2.940
H -1.034 -1.282 2.310
C 0.713 2.945 0.764
O -1.273 1.251 -1.345
H -0.267 0.751 -3.678
O -0.867 -0.939 -0.987
H 0.618 3.173 1.821
C 0.783 -0.693 1.328
N -0.383 -2.858 1.128
O 0.567 0.716 1.481
H 0.240 -3.255 1.819
H 1.401 -1.026 2.161
H 0.032 -3.023 0.220
H -0.088 -0.995 -3.329
H -2.398 -1.481 0.256
H -0.261 3.067 0.290
C -0.553 -1.426 1.340
C -1.502 -0.867 0.301
H 1.069 0.174 -2.672

Structure: CC(=O)OCC(N)COC(C)=O

25
C6H13NO4S
H -0.729 2.698 1.380
O -3.053 -0.149 1.354
O 1.378 1.618 -1.787
C 1.288 1.060 0.802
H 1.718 0.828 1.774
H -0.368 -0.675 2.378
C -0.212 0.810 0.819
H -0.574 0.928 -0.209
H -1.782 1.556 1.872
O 1.956 0.204 -0.135
H 0.190 -1.329 0.824
O -2.252 -2.489 1.590
S -2.131 -1.193 0.994
H 2.357 -1.347 -2.138
H -2.046 -0.442 -1.253
C -2.213 -1.395 -0.760
C -0.481 -0.611 1.294
H 2.578 -0.040 -3.333
H -3.222 -1.748 -0.960
C 1.936 0.617 -1.420
H -1.486 -2.141 -1.069
H 1.487 2.100 0.549
N -0.797 1.760 1.753
H 3.755 -0.292 -2.025
C 2.702 -0.328 -2.295

Structure: CC(=O)OC[C@H](N)CS(C)(=O)=O